Effects of one substituent (calculated, gas phase, 298.15 K, from a machine-learned potential, ±0.5 kcal/mol)

**Bond dissociation enthalpy**

substituent	molecule	product	bond dissociation enthalpy (kcal/mol)
acetamido	CC(=O)NCOC(=O)OCF	CC(=O)N[CH]OC(=O)OCF + [H]	97.2
cyclobutyl	O=C(OCF)OCC1CCC1	O=C(O[CH]C1CCC1)OCF + [H]	97.4
methoxymethyl	COCCOC(=O)OCF	COC[CH]OC(=O)OCF + [H]	99.4
aminomethyl	NCCOC(=O)OCF	NC[CH]OC(=O)OCF + [H]	99.5
H	COC(=O)OCF	[CH2]OC(=O)OCF + [H]	100.4
nitro	O=C(OCF)OC[N+](=O)[O-]	O=C(O[CH][N+](=O)[O-])OCF + [H]	100.8
2-hydroxyethyl	O=C(OCF)OCCCO	O=C(O[CH]CCO)OCF + [H]	101.4
fluoro	O=C(OCF)OCF	O=C(O[CH]F)OCF + [H]	102.4

substituent	molecule	product	bond dissociation enthalpy (kcal/mol)
ethyl	C=CCC(N)CCC	C=CCC([NH])CCC + [H]	100.5
H	C=CCC(C)N	C=CCC(C)[NH] + [H]	100.9
carbamoyl	C=CCC(N)CC(N)=O	C=CCC([NH])CC(N)=O + [H]	101.2
formyl	C=CCC(N)CC=O	C=CCC([NH])CC=O + [H]	101.3
methoxycarbonyl	C=CCC(N)CC(=O)OC	C=CCC([NH])CC(=O)OC + [H]	101.4
fluoro	C=CCC(N)CF	C=CCC([NH])CF + [H]	101.4
mercapto	C=CCC(N)CS	C=CCC([NH])CS + [H]	101.5
bromo	C=CCC(N)CBr	C=CCC([NH])CBr + [H]	101.6

**Deprotonation enthalpy**

substituent	molecule	product	deprotonation enthalpy (kcal/mol)
acetyl	CC(=O)CC(=O)Oc1ccccc1	CC(=O)[CH-]C(=O)Oc1ccccc1	335.9
dihydroxyboryl	O=C(CB(O)O)Oc1ccccc1	O=C([CH-]B(O)O)Oc1ccccc1	342.9
silyl	O=C(C[SiH3])Oc1ccccc1	O=C([CH-][SiH3])Oc1ccccc1	348.9
acetamido	CC(=O)NCC(=O)Oc1ccccc1	CC(=O)N[CH-]C(=O)Oc1ccccc1	351.5
tert-butyl	CC(C)(C)CC(=O)Oc1ccccc1	CC(C)(C)[CH-]C(=O)Oc1ccccc1	359.2
dimethylamino	CN(C)CC(=O)Oc1ccccc1	CN(C)[CH-]C(=O)Oc1ccccc1	359.3
cyclopropyl	O=C(CC1CC1)Oc1ccccc1	O=C([CH-]C1CC1)Oc1ccccc1	360.0
amino	NCC(=O)Oc1ccccc1	N[CH-]C(=O)Oc1ccccc1	361.0